**Vibrations (computed, gas phase, harmonic)**

**COC/C=C/C=C\C=O, C7H10O2**

Vibrational wavenumbers, cm⁻¹: 62, 72, 81, 122, 170, 197, 221, 242, 319, 344, 403, 448, 643, 687, 750, 846, 933, 980, 1008, 1031, 1034, 1040, 1073, 1168, 1176, 1188, 1230, 1252, 1269, 1294, 1331, 1401, 1425, 1456, 1482, 1501, 1504, 1521, 1639, 1702, 1732, 2961, 2970, 2983, 3000, 3057, 3147, 3148, 3153, 3192, 3215
Zero-point energy: 411.5 kJ/mol
Entropy at 298.15 K (vibrations below 60 cm^-1 counted as 60): 421.4 J/(mol K)
Rotational constants (GHz): 3.503, 0.589, 0.508

**COC/C=C\C=C/C=O, C7H10O2**

Vibrational wavenumbers, cm⁻¹: 20, 44, 108, 124, 144, 195, 236, 273, 350, 404, 411, 506, 555, 706, 755, 829, 941, 960, 990, 1004, 1009, 1027, 1074, 1144, 1175, 1186, 1221, 1247, 1281, 1318, 1364, 1396, 1436, 1469, 1478, 1499, 1503, 1517, 1626, 1689, 1733, 2972, 3000, 3029, 3063, 3093, 3147, 3162, 3174, 3191, 3196
Zero-point energy: 412.6 kJ/mol
Entropy at 298.15 K (vibrations below 60 cm^-1 counted as 60): 417.6 J/(mol K)
Rotational constants (GHz): 4.977, 0.556, 0.537